Vibrations, calculated (isolated molecules, harmonic):

**OCc1ccc2nc(CO)[nH]c2c1, C9H10N2O2**

Harmonic vibrations (cm^-1): 38, 54, 83, 152, 161, 239, 268, 282, 326, 340, 373, 422, 453, 473, 522, 556, 612, 639, 672, 734, 771, 797, 833, 856, 884, 959, 967, 982, 999, 1012, 1067, 1080, 1144, 1159, 1199, 1209, 1231, 1245, 1302, 1318, 1352, 1366, 1393, 1409, 1425, 1456, 1484, 1505, 1513, 1533, 1592, 1630, 1678, 3024, 3066, 3086, 3116, 3175, 3195, 3209, 3668, 3832, 3840
Zero-point energy: 484.2 kJ/mol
Entropy at 298.15 K (vibrations below 60 cm^-1 counted as 60): 444.6 J/(mol K)
Rotational constants (GHz): 2.012, 0.417, 0.352

**OCc1ccc2nc(Cc3ccccc3)[nH]c2c1, C15H14N2O**

Harmonic vibrations (cm^-1): 11, 18, 33, 46, 90, 147, 181, 226, 244, 275, 304, 324, 365, 403, 410, 431, 451, 477, 496, 533, 588, 620, 628, 641, 677, 705, 719, 770, 775, 798, 832, 834, 863, 866, 884, 924, 947, 961, 967, 991, 999, 1009, 1011, 1019, 1050, 1065, 1100, 1144, 1162, 1173, 1193, 1200, 1208, 1227, 1236, 1246, 1299, 1317, 1318, 1341, 1353, 1366, 1395, 1424, 1443, 1478, 1485, 1491, 1513, 1531, 1534, 1582, 1630, 1633, 1654, 1677, 3025, 3049, 3086, 3106, 3171, 3173, 3174, 3188, 3193, 3198, 3209, 3209, 3659, 3832
Zero-point energy: 683.3 kJ/mol
Entropy at 298.15 K (vibrations below 60 cm^-1 counted as 60): 514.1 J/(mol K)
Rotational constants (GHz): 0.912, 0.196, 0.174

**OCc1ccc2nc(Cl)[nH]c2c1, C8H7ClN2O**

Harmonic vibrations (cm^-1): 39, 83, 146, 187, 243, 271, 313, 365, 368, 417, 430, 451, 508, 567, 632, 639, 683, 766, 789, 829, 850, 884, 961, 968, 984, 998, 1071, 1142, 1152, 1199, 1211, 1242, 1298, 1311, 1352, 1393, 1419, 1429, 1478, 1511, 1525, 1547, 1631, 1678, 3027, 3089, 3178, 3200, 3214, 3680, 3833
Zero-point energy: 371.9 kJ/mol
Entropy at 298.15 K (vibrations below 60 cm^-1 counted as 60): 416.6 J/(mol K)
Rotational constants (GHz): 2.456, 0.399, 0.347

**OCc1nc2ccc(Br)cc2[nH]1, C8H7BrN2O**

Harmonic vibrations (cm^-1): 51, 76, 127, 176, 232, 262, 268, 319, 356, 398, 431, 489, 520, 593, 605, 670, 691, 736, 766, 829, 850, 859, 925, 964, 982, 1009, 1070, 1081, 1142, 1197, 1208, 1245, 1299, 1308, 1353, 1366, 1408, 1447, 1482, 1504, 1509, 1589, 1623, 1668, 3067, 3117, 3205, 3212, 3219, 3666, 3838
Zero-point energy: 370.9 kJ/mol
Entropy at 298.15 K (vibrations below 60 cm^-1 counted as 60): 427.5 J/(mol K)
Rotational constants (GHz): 2.340, 0.273, 0.246

**OCc1nc2ccc(C(F)(F)F)cc2[nH]1, C9H7F3N2O**

Harmonic vibrations (cm^-1): 10, 23, 74, 122, 144, 203, 208, 247, 281, 303, 356, 407, 423, 443, 500, 534, 553, 581, 608, 671, 679, 680, 698, 774, 780, 843, 853, 886, 945, 973, 1014, 1045, 1073, 1093, 1147, 1170, 1177, 1202, 1234, 1249, 1255, 1298, 1315, 1365, 1384, 1437, 1465, 1494, 1519, 1540, 1601, 1634, 1682, 3038, 3080, 3205, 3212, 3219, 3669, 3874
Zero-point energy: 409.7 kJ/mol
Entropy at 298.15 K (vibrations below 60 cm^-1 counted as 60): 467.0 J/(mol K)
Rotational constants (GHz): 1.679, 0.282, 0.253

**OCc1nc2ccc(C3CC3)cc2[nH]1, C11H12N2O**

Harmonic vibrations (cm^-1): 42, 56, 96, 131, 162, 202, 263, 283, 321, 342, 363, 421, 450, 496, 513, 533, 626, 646, 674, 732, 740, 775, 796, 828, 832, 850, 856, 909, 930, 966, 969, 982, 1010, 1051, 1058, 1074, 1078, 1132, 1149, 1168, 1198, 1206, 1219, 1243, 1253, 1303, 1334, 1358, 1364, 1404, 1414, 1459, 1476, 1489, 1506, 1511, 1543, 1593, 1628, 1680, 3065, 3115, 3145, 3148, 3166, 3178, 3181, 3207, 3230, 3244, 3669, 3838
Zero-point energy: 561.5 kJ/mol
Entropy at 298.15 K (vibrations below 60 cm^-1 counted as 60): 451.6 J/(mol K)
Rotational constants (GHz): 2.447, 0.318, 0.291